**Torsional profiles (calculated, isolated molecules, the rest relaxed at each angle, atoms numbered as in the SMILES, hydrogens last, ±0.4 kJ/mol)**

COC[C@@H]1C=CCC1

{"c1_o2_c3_c4_angle_degrees": 0, "relative_energy_kj_per_mol": 29.9}
{"c1_o2_c3_c4_angle_degrees": 30, "relative_energy_kj_per_mol": 22.2}
{"c1_o2_c3_c4_angle_degrees": 60, "relative_energy_kj_per_mol": 11.6}
{"c1_o2_c3_c4_angle_degrees": 90, "relative_energy_kj_per_mol": 11.9}
{"c1_o2_c3_c4_angle_degrees": 120, "relative_energy_kj_per_mol": 9.8}
{"c1_o2_c3_c4_angle_degrees": 150, "relative_energy_kj_per_mol": 4.6}
{"c1_o2_c3_c4_angle_degrees": 180, "relative_energy_kj_per_mol": 0.0}
{"c1_o2_c3_c4_angle_degrees": 210, "relative_energy_kj_per_mol": 5.2}
{"c1_o2_c3_c4_angle_degrees": 240, "relative_energy_kj_per_mol": 10.2}
{"c1_o2_c3_c4_angle_degrees": 270, "relative_energy_kj_per_mol": 6.1}
{"c1_o2_c3_c4_angle_degrees": 300, "relative_energy_kj_per_mol": 6.4}
{"c1_o2_c3_c4_angle_degrees": 330, "relative_energy_kj_per_mol": 17.7}

CN(C)C(=O)C=O

{"n2_c4_c6_o7_angle_degrees": 0, "relative_energy_kj_per_mol": 1.5}
{"n2_c4_c6_o7_angle_degrees": 30, "relative_energy_kj_per_mol": 0.0}
{"n2_c4_c6_o7_angle_degrees": 60, "relative_energy_kj_per_mol": 2.8}
{"n2_c4_c6_o7_angle_degrees": 90, "relative_energy_kj_per_mol": 10.7}
{"n2_c4_c6_o7_angle_degrees": 120, "relative_energy_kj_per_mol": 16.3}
{"n2_c4_c6_o7_angle_degrees": 150, "relative_energy_kj_per_mol": 19.3}
{"n2_c4_c6_o7_angle_degrees": 180, "relative_energy_kj_per_mol": 24.9}
{"n2_c4_c6_o7_angle_degrees": 210, "relative_energy_kj_per_mol": 19.3}
{"n2_c4_c6_o7_angle_degrees": 240, "relative_energy_kj_per_mol": 16.3}
{"n2_c4_c6_o7_angle_degrees": 270, "relative_energy_kj_per_mol": 10.7}
{"n2_c4_c6_o7_angle_degrees": 300, "relative_energy_kj_per_mol": 2.8}
{"n2_c4_c6_o7_angle_degrees": 330, "relative_energy_kj_per_mol": 0.0}

CON1C=CNC=C1

{"c1_o2_n3_c4_angle_degrees": 0, "relative_energy_kj_per_mol": 30.7}
{"c1_o2_n3_c4_angle_degrees": 30, "relative_energy_kj_per_mol": 16.4}
{"c1_o2_n3_c4_angle_degrees": 60, "relative_energy_kj_per_mol": 6.2}
{"c1_o2_n3_c4_angle_degrees": 90, "relative_energy_kj_per_mol": 2.4}
{"c1_o2_n3_c4_angle_degrees": 120, "relative_energy_kj_per_mol": 0.0}
{"c1_o2_n3_c4_angle_degrees": 150, "relative_energy_kj_per_mol": 2.1}
{"c1_o2_n3_c4_angle_degrees": 180, "relative_energy_kj_per_mol": 11.4}
{"c1_o2_n3_c4_angle_degrees": 210, "relative_energy_kj_per_mol": 2.1}
{"c1_o2_n3_c4_angle_degrees": 240, "relative_energy_kj_per_mol": 0.0}
{"c1_o2_n3_c4_angle_degrees": 270, "relative_energy_kj_per_mol": 2.4}
{"c1_o2_n3_c4_angle_degrees": 300, "relative_energy_kj_per_mol": 6.2}
{"c1_o2_n3_c4_angle_degrees": 330, "relative_energy_kj_per_mol": 16.4}

CC[C@@H](Br)C(C)=O

{"c1_c2_c3_br4_angle_degrees": 0, "relative_energy_kj_per_mol": 21.0}
{"c1_c2_c3_br4_angle_degrees": 30, "relative_energy_kj_per_mol": 11.6}
{"c1_c2_c3_br4_angle_degrees": 60, "relative_energy_kj_per_mol": 0.4}
{"c1_c2_c3_br4_angle_degrees": 90, "relative_energy_kj_per_mol": 6.5}
{"c1_c2_c3_br4_angle_degrees": 120, "relative_energy_kj_per_mol": 14.5}
{"c1_c2_c3_br4_angle_degrees": 150, "relative_energy_kj_per_mol": 4.9}
{"c1_c2_c3_br4_angle_degrees": 180, "relative_energy_kj_per_mol": 0.0}
{"c1_c2_c3_br4_angle_degrees": 210, "relative_energy_kj_per_mol": 16.7}
{"c1_c2_c3_br4_angle_degrees": 240, "relative_energy_kj_per_mol": 32.2}
{"c1_c2_c3_br4_angle_degrees": 270, "relative_energy_kj_per_mol": 21.5}
{"c1_c2_c3_br4_angle_degrees": 300, "relative_energy_kj_per_mol": 2.8}
{"c1_c2_c3_br4_angle_degrees": 330, "relative_energy_kj_per_mol": 11.9}

CO[C@@H]1C[N@@]1N

{"c1_o2_c3_c4_angle_degrees": 0, "relative_energy_kj_per_mol": 9.9}
{"c1_o2_c3_c4_angle_degrees": 30, "relative_energy_kj_per_mol": 6.9}
{"c1_o2_c3_c4_angle_degrees": 60, "relative_energy_kj_per_mol": 11.6}
{"c1_o2_c3_c4_angle_degrees": 90, "relative_energy_kj_per_mol": 14.8}
{"c1_o2_c3_c4_angle_degrees": 120, "relative_energy_kj_per_mol": 5.7}
{"c1_o2_c3_c4_angle_degrees": 150, "relative_energy_kj_per_mol": 0.0}
{"c1_o2_c3_c4_angle_degrees": 180, "relative_energy_kj_per_mol": 7.2}
{"c1_o2_c3_c4_angle_degrees": 210, "relative_energy_kj_per_mol": 15.9}
{"c1_o2_c3_c4_angle_degrees": 240, "relative_energy_kj_per_mol": 13.3}
{"c1_o2_c3_c4_angle_degrees": 270, "relative_energy_kj_per_mol": 8.4}
{"c1_o2_c3_c4_angle_degrees": 300, "relative_energy_kj_per_mol": 11.6}
{"c1_o2_c3_c4_angle_degrees": 330, "relative_energy_kj_per_mol": 15.3}